**Computed reaction enthalpies from bond strengths (gas phase, 298.15 K, bond dissociation enthalpies in kJ/mol, ±2 kJ/mol)**

CS(=O)(=O)CC1CC1 + hydrogen chloride, Cl → O=S(=O)(CCl)CC1CC1 + hydrogen, [H][H]; broken C-H in CS(=O)(=O)CC1CC1 439, Cl-H in hydrogen chloride, Cl 431; formed C-Cl in O=S(=O)(CCl)CC1CC1 350, H-H in hydrogen, [H][H] 435; ΔH 870 - 785 = 85 kJ/mol